## Reaction thermochemistry, calculated (gas phase, 298.15 K, from a machine-learned potential, ±3 kJ/mol)

{"reaction": "NC(=O)CC(=O)NCS + water, O = NC(=O)CC(=O)O + NCS", "type": "hydrolysis of the C(=O)-N bond", "heat_of_reaction_kj_per_mol": 30}
{"reaction": "NC(=O)CC(=O)NCS + methane, C = CC(=O)NCS + acetamide, CC(N)=O", "type": "exchange of groups with methane", "heat_of_reaction_kj_per_mol": 18}
{"reaction": "NC(=O)CC(=O)NCS + water, O = ammonia, N + O=C(O)CC(=O)NCS", "type": "hydrolysis of the C(=O)-N bond", "heat_of_reaction_kj_per_mol": 11}
{"reaction": "NC(=O)CC(=O)NCS + chlorine, ClCl = NC(=O)CC(=O)NC(S)Cl + hydrogen chloride, Cl", "type": "chlorination of a saturated carbon", "heat_of_reaction_kj_per_mol": -109}
{"reaction": "NC(=O)CC(=O)NCS + chlorine, ClCl = NC(=O)C(Cl)C(=O)NCS + hydrogen chloride, Cl", "type": "chlorination of a saturated carbon", "heat_of_reaction_kj_per_mol": -94}
{"reaction": "NC(=O)CC(=O)NCS + methane, C = CCC(=O)NCS + formamide, NC=O", "type": "exchange of groups with methane", "heat_of_reaction_kj_per_mol": 43}
{"reaction": "C=CC(F)OC(=O)CC#CC + water, O = C=CC(O)F + CC#CCC(=O)O", "type": "hydrolysis of the C(=O)-O bond", "heat_of_reaction_kj_per_mol": -1}
{"reaction": "C=CC(F)OC(=O)CC#CC + methane, C = propene, C=CC + CC#CCC(=O)OCF", "type": "exchange of groups with methane", "heat_of_reaction_kj_per_mol": 25}
{"reaction": "C=CC(F)OC(=O)CC#CC + chlorine, ClCl = C=CC(F)OC(=O)C(Cl)C#CC + hydrogen chloride, Cl", "type": "chlorination of a saturated carbon", "heat_of_reaction_kj_per_mol": -94}
{"reaction": "C=CC(F)OC(=O)CC#CC + hydrogen, [H][H] = CC#CCC(=O)OC(F)CC", "type": "hydrogenation of the C=C bond", "heat_of_reaction_kj_per_mol": -139}
{"reaction": "C=CC(F)OC(=O)CC#CC + hydrogen bromide, Br = CC#CCC(=O)OC(F)C(C)Br", "type": "addition of hydrogen bromide to the C=C bond", "heat_of_reaction_kj_per_mol": -81}
{"reaction": "C=CC(F)OC(=O)CC#CC + hydrogen, [H][H] = C=CC(F)OC(=O)CC=CC", "type": "hydrogenation of the C#C bond to C=C", "heat_of_reaction_kj_per_mol": -168}
{"reaction": "C=CC(F)OC(=O)CC#CC + 1,3-butadiene, C=CC=C = CC#CCC(=O)OC(F)C1CC=CCC1", "type": "Diels-Alder reaction with 1,3-butadiene", "heat_of_reaction_kj_per_mol": -177}
{"reaction": "C=CC(F)OC(=O)CC#CC + methane, C = C=CC(F)OC=O + CC#CCC", "type": "exchange of groups with methane", "heat_of_reaction_kj_per_mol": 32}